Computed reaction enthalpies from bond strengths (isolated molecules, 298.15 K, bond dissociation enthalpies in kcal/mol, from a machine-learned potential, ±0.4 kcal/mol):

CC1(C=O)CC1 + O (water) -> O=CC1(O)CC1 + C (methane); broken C-C in CC1(C=O)CC1 96.2, O-H in O (water) 118.6; formed C-O in O=CC1(O)CC1 101.5, C-H in C (methane) 104.7; ΔH 214.8 - 206.2 = 8.6 kcal/mol